# Computed bonds broken and formed (isolated molecules, 298.15 K, bond dissociation enthalpies in kcal/mol, ±0.5 kcal/mol)

CN(CF)C(=O)CC1CC1 + ClCl -> Cl + O=C(CC1CC1)N(CF)CCl
Broken: H-C in CN(CF)C(=O)CC1CC1 95.3, Cl-Cl in ClCl 57.8
Formed: H-Cl in Cl 103.0, C-Cl in O=C(CC1CC1)N(CF)CCl 79.5
ΔH = 153.1 - 182.5 = -29.4 kcal/mol